**Reaction enthalpies from bond strengths, computed (gas phase, 298.15 K, bond dissociation enthalpies in kJ/mol, ±2 kJ/mol)**

O=Cc1cccnc1F + CCl → C + O=Cc1ccc(Cl)nc1F
Broken: H-C in O=Cc1cccnc1F 456, C-Cl in CCl 350
Formed: H-C in C 438, C-Cl in O=Cc1ccc(Cl)nc1F 391
ΔH = 806 - 829 = -23 kJ/mol

Fc1cc(Cl)co1 + ClCl → Cl + Fc1cc(Cl)c(Cl)o1
Broken: H-C in Fc1cc(Cl)co1 514, Cl-Cl in ClCl 242
Formed: H-Cl in Cl 431, C-Cl in Fc1cc(Cl)c(Cl)o1 429
ΔH = 756 - 860 = -104 kJ/mol